## Reaction enthalpies from bond strengths, calculated (gas phase, 298.15 K, bond dissociation enthalpies in kJ/mol, ±3 kJ/mol)

CC(C)(C)c1ccccc1C(C)(C)C + N (ammonia) → CN (methylamine) + CC(C)c1ccccc1C(C)(C)C: ΔH -17.1 kJ/mol
  broken: C-C in CC(C)(C)c1ccccc1C(C)(C)C 279.3, N-H in N (ammonia) 448.6
  formed: C-N in CN (methylamine) 352.4, C-H in CC(C)c1ccccc1C(C)(C)C 392.6